Electron affinities of radicals, calculated (gas phase, 298.15 K, ±2 kJ/mol)

{"radical": "C#CCOC(=O)[C](O)S", "anion": "C#CCOC(=O)[C-](O)S", "electron_affinity_kj_per_mol": 149.3}
{"radical": "[CH2]C(=O)OC=O", "anion": "[CH2-]C(=O)OC=O", "electron_affinity_kj_per_mol": 251.9}
{"radical": "C#CCOC(=O)C(O)[S]", "anion": "C#CCOC(=O)C(O)[S-]", "electron_affinity_kj_per_mol": 274.5}
{"radical": "[C]#CCOC(=O)C(O)S", "anion": "[C-]#CCOC(=O)C(O)S", "electron_affinity_kj_per_mol": 359.4}